Computed geometry and vibrations (gas phase, Å, at the energy minimum):

C[C@H](c1cnc2cnnnc2c1)c1nncs1, C10H8N6S

25
C10H8N6S
H -0.4584 3.5662 0.4895
N -0.1423 1.2817 3.0906
N -1.0805 0.9418 4.0291
H 1.4750 -0.6681 1.5522
C -2.2191 0.6339 3.4883
H 0.3133 2.9426 -0.9722
C -0.6006 1.2270 1.8742
C 1.1608 -0.8019 0.5221
C 0.3692 -1.1319 -2.0413
H -0.4197 0.8698 -1.9967
C 0.2457 1.5419 0.6734
H -3.0796 0.3386 4.0664
C 1.0325 -2.1172 -1.3154
C 0.4860 0.2780 -0.1260
N 0.2258 -2.4697 -3.9088
N 0.8724 -3.4852 -3.2593
H -1.3227 2.4302 -0.5435
C 1.2589 -3.3162 -2.0183
N -0.0189 -1.3433 -3.3359
C 0.0904 0.1080 -1.4249
N 1.4382 -1.9599 -0.0266
S -2.2529 0.7331 1.7734
H 1.7651 -4.1454 -1.5407
H 1.2036 1.8582 1.0921
C -0.3427 2.6878 -0.1414

Harmonic vibrations (cm^-1): 15, 26, 47, 106, 159, 170, 184, 240, 282, 298, 305, 392, 393, 447, 478, 497, 544, 548, 587, 629, 642, 647, 660, 706, 749, 780, 803, 827, 831, 884, 910, 930, 948, 967, 987, 991, 1008, 1033, 1071, 1104, 1160, 1176, 1236, 1240, 1262, 1277, 1301, 1319, 1352, 1365, 1414, 1419, 1437, 1449, 1474, 1496, 1507, 1514, 1594, 1618, 1657, 3043, 3058, 3121, 3136, 3155, 3188, 3211, 3245
Zero-point energy: 468.0 kJ/mol
Entropy at 298.15 K (vibrations below 60 cm^-1 counted as 60): 484.5 J/(mol K)
Rotational constants (GHz): 1.063, 0.233, 0.222

CC(C)[C@H]1CC[C@H](CCO)C1=O, C10H18O2

30
C10H18O2
H 2.9722 -0.8132 -1.8287
H 2.2124 0.7365 -2.1535
C -0.1292 0.2694 -0.6638
H -1.5332 2.4028 2.5819
C 1.8614 -0.2432 0.5536
C 1.1550 -0.5409 -0.7715
C -1.7733 0.7194 1.2309
H -1.3666 0.8260 3.3569
C -0.3174 0.7444 0.7683
H 0.8170 -1.5866 -0.7484
H 2.4277 0.6871 0.4591
H 2.2554 -0.9674 -4.0462
H -0.2040 0.1079 -3.2420
H -3.4187 -0.6517 1.4831
C 2.0102 -0.3286 -2.0174
C 0.7199 -0.0589 1.5569
O 0.4596 -0.0893 -3.9167
H 1.0340 0.4396 2.4715
H -2.3347 1.3021 0.4970
H -1.8763 -1.3094 2.0073
H -2.2481 -1.1811 0.2813
C -2.3555 -0.6898 1.2485
H 0.0152 1.7913 0.7508
H 2.5594 -1.0290 0.8362
H -2.9614 1.4168 2.9009
O -0.9061 0.5012 -1.5656
H 1.0776 -1.9101 -3.1390
H 0.3141 -1.0346 1.8309
C -1.9161 1.3820 2.5953
C 1.4493 -0.8927 -3.3175

Harmonic vibrations (cm^-1): 29, 52, 72, 125, 149, 198, 215, 231, 253, 259, 295, 304, 345, 405, 459, 474, 534, 563, 579, 631, 699, 747, 827, 873, 897, 899, 933, 940, 976, 979, 987, 1029, 1040, 1049, 1097, 1113, 1138, 1171, 1188, 1189, 1204, 1223, 1236, 1261, 1290, 1299, 1310, 1338, 1349, 1366, 1370, 1384, 1388, 1403, 1409, 1425, 1472, 1484, 1493, 1499, 1504, 1511, 1515, 1517, 1518, 1777, 2976, 2983, 2989, 3024, 3029, 3034, 3036, 3047, 3053, 3075, 3088, 3101, 3107, 3109, 3111, 3114, 3116, 3694
Zero-point energy: 706.8 kJ/mol
Entropy at 298.15 K (vibrations below 60 cm^-1 counted as 60): 467.3 J/(mol K)
Rotational constants (GHz): 1.728, 0.542, 0.458